Bond dissociation enthalpies (calculated, isolated molecules, 298.15 K, machine-learned potential, ±0.5 kcal/mol):

NCC(=O)NCCC(=O)O

bond	radicals formed	bond dissociation enthalpy (kcal/mol)
C-N	amino radical ([NH2]) + [CH2]C(=O)NCCC(=O)O	83.6
C-C	[CH2]N + O=[C]NCCC(=O)O	82.4
C-N	NC[C]=O + [NH]CCC(=O)O	99.1
C-N	[NH]C(=O)CN + [CH2]CC(=O)O	99.1
C-C	[CH2]NC(=O)CN + [CH2]C(=O)O	80.9
C-C	[CH2]CNC(=O)CN + O=[C]O	95.2
C-O	NCC(=O)NCC[C]=O + hydroxyl radical ([OH])	109.7
N-H	[NH]CC(=O)NCCC(=O)O + hydrogen atom ([H])	99.8
C-H	N[CH]C(=O)NCCC(=O)O + hydrogen atom ([H])	82.4
N-H	NCC(=O)[N]CCC(=O)O + hydrogen atom ([H])	110.5
C-H	NCC(=O)N[CH]CC(=O)O + hydrogen atom ([H])	94.2
C-H	NCC(=O)NC[CH]C(=O)O + hydrogen atom ([H])	96.8
O-H	NCC(=O)NCCC([O])=O + hydrogen atom ([H])	110.0

NCC(=O)NCO

bond	radicals formed	bond dissociation enthalpy (kcal/mol)
C-N	amino radical ([NH2]) + [CH2]C(=O)NCO	84.0
C-C	[CH2]N + O=[C]NCO	83.9
C-N	NC[C]=O + [NH]CO	98.7
C-N	[NH]C(=O)CN + [CH2]O	99.6
C-O	[CH2]NC(=O)CN + hydroxyl radical ([OH])	92.4
N-H	[NH]CC(=O)NCO + hydrogen atom ([H])	100.0
C-H	N[CH]C(=O)NCO + hydrogen atom ([H])	85.9
N-H	NCC(=O)[N]CO + hydrogen atom ([H])	110.0
C-H	NCC(=O)N[CH]O + hydrogen atom ([H])	92.0
O-H	NCC(=O)NC[O] + hydrogen atom ([H])	107.4

NCC(=O)NCc1ccc(C(F)(F)F)cc1

bond	radicals formed	bond dissociation enthalpy (kcal/mol)
C-N	amino radical ([NH2]) + [CH2]C(=O)NCc1ccc(C(F)(F)F)cc1	84.5
C-C	[CH2]N + O=[C]NCc1ccc(C(F)(F)F)cc1	83.4
C-N	NC[C]=O + [NH]Cc1ccc(C(F)(F)F)cc1	98.1
C-N	[NH]C(=O)CN + [CH2]c1ccc(C(F)(F)F)cc1	85.3
C-C	[CH2]NC(=O)CN + FC(F)(F)c1cc[c]cc1	96.4
C-C	NCC(=O)NCc1cc[c]cc1 + F[C](F)F	110.9
C-F	NCC(=O)NCc1ccc([C](F)F)cc1 + fluorine atom ([F])	119.4
N-H	[NH]CC(=O)NCc1ccc(C(F)(F)F)cc1 + hydrogen atom ([H])	99.8
C-H	N[CH]C(=O)NCc1ccc(C(F)(F)F)cc1 + hydrogen atom ([H])	83.0
N-H	NCC(=O)[N]Cc1ccc(C(F)(F)F)cc1 + hydrogen atom ([H])	110.0
C-H	NCC(=O)N[CH]c1ccc(C(F)(F)F)cc1 + hydrogen atom ([H])	81.3
C-H	NCC(=O)NCc1[c]cc(C(F)(F)F)cc1 + hydrogen atom ([H])	113.0
C-H	NCC(=O)NCc1c[c]c(C(F)(F)F)cc1 + hydrogen atom ([H])	114.0

NCC(=O)NCc1ccc(F)cc1

bond	radicals formed	bond dissociation enthalpy (kcal/mol)
C-N	amino radical ([NH2]) + [CH2]C(=O)NCc1ccc(F)cc1	84.4
C-C	[CH2]N + O=[C]NCc1ccc(F)cc1	83.1
C-N	NC[C]=O + [NH]Cc1ccc(F)cc1	98.3
C-N	[NH]C(=O)CN + [CH2]c1ccc(F)cc1	85.5
C-C	[CH2]NC(=O)CN + Fc1cc[c]cc1	96.7
C-F	NCC(=O)NCc1cc[c]cc1 + fluorine atom ([F])	126.6
N-H	[NH]CC(=O)NCc1ccc(F)cc1 + hydrogen atom ([H])	99.8
C-H	N[CH]C(=O)NCc1ccc(F)cc1 + hydrogen atom ([H])	87.3
N-H	NCC(=O)[N]Cc1ccc(F)cc1 + hydrogen atom ([H])	109.7
C-H	NCC(=O)N[CH]c1ccc(F)cc1 + hydrogen atom ([H])	82.3
C-H	NCC(=O)NCc1[c]cc(F)cc1 + hydrogen atom ([H])	112.7
C-H	NCC(=O)NCc1c[c]c(F)cc1 + hydrogen atom ([H])	114.9

NCC(=O)NCc1ccc([N+](=O)[O-])cc1

bond	radicals formed	bond dissociation enthalpy (kcal/mol)
C-N	amino radical ([NH2]) + [CH2]C(=O)NCc1ccc([N+](=O)[O-])cc1	84.7
C-C	[CH2]N + O=[C]NCc1ccc([N+](=O)[O-])cc1	83.8
C-N	NC[C]=O + [NH]Cc1ccc([N+](=O)[O-])cc1	98.1
C-N	[NH]C(=O)CN + [CH2]c1ccc([N+](=O)[O-])cc1	84.8
C-C	[CH2]NC(=O)CN + O=[N+]([O-])c1cc[c]cc1	96.9
N-H	[NH]CC(=O)NCc1ccc([N+](=O)[O-])cc1 + hydrogen atom ([H])	99.9
C-H	N[CH]C(=O)NCc1ccc([N+](=O)[O-])cc1 + hydrogen atom ([H])	87.3
N-H	NCC(=O)[N]Cc1ccc([N+](=O)[O-])cc1 + hydrogen atom ([H])	110.3
C-H	NCC(=O)N[CH]c1ccc([N+](=O)[O-])cc1 + hydrogen atom ([H])	80.2
C-H	NCC(=O)NCc1[c]cc([N+](=O)[O-])cc1 + hydrogen atom ([H])	113.2
C-H	NCC(=O)NCc1c[c]c([N+](=O)[O-])cc1 + hydrogen atom ([H])	115.3
C-N	NCC(=O)NCc1cc[c]cc1 + O=[N+][O-]	74.1

NCCC(=O)NCBr

bond	radicals formed	bond dissociation enthalpy (kcal/mol)
C-N	amino radical ([NH2]) + [CH2]CC(=O)NCBr	88.8
C-C	[CH2]N + [CH2]C(=O)NCBr	81.9
C-C	[CH2]CN + O=[C]NCBr	92.8
C-N	NCC[C]=O + [NH]CBr	98.7
C-N	[NH]C(=O)CCN + [CH2]Br	97.8
C-Br	[CH2]NC(=O)CCN + bromine atom ([Br])	64.6
N-H	[NH]CCC(=O)NCBr + hydrogen atom ([H])	100.2
C-H	N[CH]CC(=O)NCBr + hydrogen atom ([H])	92.6
C-H	NC[CH]C(=O)NCBr + hydrogen atom ([H])	95.6
N-H	NCCC(=O)[N]CBr + hydrogen atom ([H])	110.2
C-H	NCCC(=O)N[CH]Br + hydrogen atom ([H])	95.5